## Calculated conformers (isolated molecules, atoms numbered as in the SMILES, hydrogens last, ±0.004 eV)

### N#CCC[C@@H](Cl)c1cccs1

conformer: shape | relative energy (eV)
1: C2-C3-C4-C5 -57°; C3-C4-C5-Cl6 -179°; C4-C5-C7-C8 115° | 0.000
2: C2-C3-C4-C5 60°; C3-C4-C5-Cl6 62°; C4-C5-C7-C8 125° | 0.015
3: C2-C3-C4-C5 60°; C3-C4-C5-Cl6 62°; C4-C5-C7-C8 -67° | 0.055
4: C2-C3-C4-C5 -177°; C3-C4-C5-Cl6 176°; C4-C5-C7-C8 125° | 0.056
5: C2-C3-C4-C5 176°; C3-C4-C5-Cl6 61°; C4-C5-C7-C8 124° | 0.057

### N#Cc1ccc([C@@H](Cl)CBr)cc1

1: C5-C6-C7-Cl8 -59°; C6-C7-C9-Br10 63° | 0.000
2: C5-C6-C7-Cl8 133°; C6-C7-C9-Br10 172° | 0.060
3: C5-C6-C7-Cl8 146°; C6-C7-C9-Br10 -61° | 0.078
4: C5-C6-C7-Cl8 41°; C6-C7-C9-Br10 -61° | 0.145